# Vibrations, computed (gas phase, harmonic)

## COc1cc2ccncc2cc1OC, C11H11NO2

Frequencies (harmonic, cm-1): 81, 84, 130, 155, 195, 199, 233, 260, 301, 348, 350, 362, 464, 467, 476, 481, 587, 626, 642, 673, 731, 772, 776, 816, 850, 872, 872, 940, 945, 984, 1049, 1063, 1083, 1176, 1182, 1183, 1190, 1218, 1229, 1242, 1282, 1289, 1298, 1369, 1378, 1444, 1454, 1473, 1484, 1506, 1506, 1514, 1516, 1523, 1552, 1624, 1637, 1675, 3022, 3024, 3091, 3094, 3142, 3163, 3164, 3177, 3194, 3209, 3213
Zero-point energy: 126.2 kcal/mol
Entropy at 298.15 K (vibrations below 60 cm^-1 counted as 60): 444.7 J/(mol K)
Rotational constants (GHz): 1.151, 0.520, 0.360

## C[S@](=O)/C=C/OCC=O, C5H8O3S

Frequencies (harmonic, cm-1): 47, 54, 103, 160, 167, 230, 236, 266, 325, 375, 399, 474, 507, 590, 694, 749, 778, 837, 951, 974, 991, 1006, 1058, 1115, 1120, 1197, 1251, 1285, 1330, 1343, 1354, 1408, 1453, 1470, 1481, 1661, 1790, 2947, 3042, 3054, 3119, 3150, 3159, 3207, 3213
Zero-point energy: 80.2 kcal/mol
Entropy at 298.15 K (vibrations below 60 cm^-1 counted as 60): 420.7 J/(mol K)
Rotational constants (GHz): 2.519, 0.740, 0.610

## C[S@](=O)[C@@H](Cl)CCCl, C4H8Cl2OS

Frequencies (harmonic, cm-1): 48, 56, 101, 166, 196, 207, 236, 282, 342, 398, 436, 470, 658, 690, 708, 762, 864, 950, 958, 978, 1039, 1112, 1129, 1174, 1188, 1236, 1300, 1334, 1346, 1394, 1452, 1471, 1472, 1492, 3044, 3049, 3090, 3101, 3108, 3154, 3168, 3169
Zero-point energy: 75.1 kcal/mol
Entropy at 298.15 K (vibrations below 60 cm^-1 counted as 60): 418.9 J/(mol K)
Rotational constants (GHz): 2.016, 0.648, 0.604

## O=C(O[C@H]1CSC[C@H]1C(=O)O)c1ncn[nH]1, C8H9N3O4S

Frequencies (harmonic, cm-1): 30, 38, 46, 63, 78, 105, 132, 150, 207, 214, 258, 310, 355, 411, 464, 501, 527, 578, 623, 632, 657, 680, 708, 723, 758, 766, 804, 848, 861, 910, 916, 932, 976, 983, 1019, 1036, 1048, 1085, 1138, 1154, 1179, 1195, 1206, 1239, 1246, 1270, 1291, 1305, 1330, 1338, 1341, 1386, 1406, 1437, 1491, 1499, 1500, 1581, 1774, 1827, 3053, 3076, 3094, 3126, 3142, 3154, 3280, 3657, 3769
Zero-point energy: 115.7 kcal/mol
Entropy at 298.15 K (vibrations below 60 cm^-1 counted as 60): 511.3 J/(mol K)
Rotational constants (GHz): 0.730, 0.308, 0.269

## NC(=O)c1csc(CO)n1, C5H6N2O2S

Frequencies (harmonic, cm-1): 35, 68, 132, 147, 209, 236, 256, 313, 367, 389, 490, 505, 582, 588, 646, 649, 765, 809, 823, 870, 958, 1019, 1087, 1097, 1110, 1172, 1261, 1312, 1335, 1390, 1463, 1513, 1538, 1561, 1617, 1762, 3012, 3080, 3270, 3608, 3752, 3778
Zero-point energy: 72.3 kcal/mol
Entropy at 298.15 K (vibrations below 60 cm^-1 counted as 60): 414.6 J/(mol K)
Rotational constants (GHz): 1.898, 0.825, 0.579